Conformers of O=C(O)NCl (calculated, gas phase, atoms numbered as in the SMILES, hydrogens last, ±0.004 eV)

conformer	shape	ΔE (eV)
1	O1-C2-O3-H6 -2°; O1-C2-N4-Cl5 -20°	0.000
2	O1-C2-O3-H6 0°; O1-C2-N4-Cl5 -159°	0.008
3	O1-C2-O3-H6 -178°; O1-C2-N4-Cl5 157°	0.115
4	O1-C2-O3-H6 163°; O1-C2-N4-Cl5 10°	0.266

7
O=C(O)NCl conformer 1, 0.000 eV
O 0.8581 -0.0169 -1.3133
C 0.3620 -0.0924 -0.2263
O 1.0391 -0.2817 0.9266
N -0.9870 -0.0647 0.0630
Cl -2.0028 0.5917 -1.1189
H 1.9649 -0.3687 0.6758
H -1.2344 0.2326 0.9931

7
O=C(O)NCl conformer 2, 0.008 eV
O 0.5367 -0.5404 -1.4641
C -0.0009 -0.1911 -0.4447
O -1.1756 -0.6467 0.0027
N 0.5229 0.8029 0.3533
Cl 0.0770 0.9276 1.9888
H -1.4729 -1.2853 -0.6549
H 1.5128 0.9330 0.2188

7
O=C(O)NCl conformer 3, 0.115 eV
O 0.4914 -1.0623 -1.4450
C 0.2103 -0.1996 -0.6657
O 0.5110 1.0854 -0.8504
N -0.5563 -0.5011 0.4715
Cl -0.4437 0.5296 1.8367
H 0.2184 1.6117 -0.0968
H -0.4310 -1.4638 0.7497

7
O=C(O)NCl conformer 4, 0.266 eV
O -1.4847 0.7588 -0.5405
C -0.4697 0.1500 -0.4316
O -0.0069 -0.6824 -1.3901
N 0.4251 0.2257 0.6509
Cl -0.1531 1.0937 1.9979
H 0.9257 -0.8720 -1.2499
H 0.7636 -0.6736 0.9632